Conformers (computed, gas phase, atoms numbered as in the SMILES, hydrogens last, ±0.4 kJ/mol)

**CCC[C@H](Cl)NC(C)=O**

conformer	shape	energy above the lowest (kJ/mol)
1	C1-C2-C3-C4 59°; C2-C3-C4-Cl5 -177°; C3-C4-N6-C7 -136°; C4-N6-C7-C8 -176°	0.0
2	C1-C2-C3-C4 -177°; C2-C3-C4-Cl5 -63°; C3-C4-N6-C7 -150°; C4-N6-C7-C8 -173°	0.2
3	C1-C2-C3-C4 177°; C2-C3-C4-Cl5 -173°; C3-C4-N6-C7 -146°; C4-N6-C7-C8 -175°	0.2
4	C1-C2-C3-C4 -174°; C2-C3-C4-Cl5 -61°; C3-C4-N6-C7 -164°; C4-N6-C7-C8 16°	4.3
5	C1-C2-C3-C4 61°; C2-C3-C4-Cl5 -175°; C3-C4-N6-C7 -163°; C4-N6-C7-C8 15°	4.6

**CCC[C@H](Cl)c1ccc(F)cc1**

conformer	shape	energy above the lowest (kJ/mol)
1	C1-C2-C3-C4 179°; C2-C3-C4-Cl5 -176°; C3-C4-C6-C7 -119°	0.0
2	C1-C2-C3-C4 180°; C2-C3-C4-Cl5 -64°; C3-C4-C6-C7 -119°	1.0
3	C1-C2-C3-C4 62°; C2-C3-C4-Cl5 -179°; C3-C4-C6-C7 -121°	1.4
4	C1-C2-C3-C4 -59°; C2-C3-C4-Cl5 -58°; C3-C4-C6-C7 -115°	1.5
5	C1-C2-C3-C4 -179°; C2-C3-C4-Cl5 66°; C3-C4-C6-C7 -89°	3.5

**CCC[C@H](Cl)c1ccc(OC)cc1**

conformer	shape	energy above the lowest (kJ/mol)
1	C1-C2-C3-C4 179°; C2-C3-C4-Cl5 -176°; C3-C4-C6-C7 -120°; C8-C9-O10-C11 -2°	0.0
2	C1-C2-C3-C4 179°; C2-C3-C4-Cl5 -175°; C3-C4-C6-C7 -120°; C8-C9-O10-C11 -179°	0.7
3	C1-C2-C3-C4 -178°; C2-C3-C4-Cl5 -64°; C3-C4-C6-C7 -122°; C8-C9-O10-C11 -1°	1.2
4	C1-C2-C3-C4 62°; C2-C3-C4-Cl5 -178°; C3-C4-C6-C7 55°; C8-C9-O10-C11 178°	1.3
5	C1-C2-C3-C4 -177°; C2-C3-C4-Cl5 -63°; C3-C4-C6-C7 -111°; C8-C9-O10-C11 -179°	1.7

**CCC[C@H](Cl)c1ccncc1**

conformer	shape	energy above the lowest (kJ/mol)
1	C1-C2-C3-C4 179°; C2-C3-C4-Cl5 -176°; C3-C4-C6-C7 -118°	0.0
2	C1-C2-C3-C4 -179°; C2-C3-C4-Cl5 -65°; C3-C4-C6-C7 70°	0.4
3	C1-C2-C3-C4 -58°; C2-C3-C4-Cl5 -59°; C3-C4-C6-C7 -105°	1.0
4	C1-C2-C3-C4 62°; C2-C3-C4-Cl5 -180°; C3-C4-C6-C7 -118°	1.4
5	C1-C2-C3-C4 -179°; C2-C3-C4-Cl5 66°; C3-C4-C6-C7 -81°	2.1